## Calculated acidities (gas phase, 298.15 K, from a machine-learned potential, ±0.5 kcal/mol)

### CC(=O)C1C=CC=C1

| ion formed | atom | deprotonation enthalpy (kcal/mol) |
| --- | --- | --- |
| CC(=O)[c-]1cccc1 | C | 332.4 |
| [CH2-]C(=O)C1C=CC=C1 | C | 363.8 |

### CC(=O)CC1C=CC=C1

| ion formed | atom | deprotonation enthalpy (kcal/mol) |
| --- | --- | --- |
| CC(=O)[CH-]C1C=CC=C1 | C | 361.9 |
| [CH2-]C(=O)CC1C=CC=C1 | C | 363.5 |

### CC(=O)NC1C=CC=C1

| ion formed | atom | deprotonation enthalpy (kcal/mol) |
| --- | --- | --- |
| CC(=O)[N-]C1C=CC=C1 | N | 355.9 |
| [CH2-]C(=O)NC1C=CC=C1 | C | 372.9 |

### COC(=O)C1C=CC=C1

| ion formed | atom | deprotonation enthalpy (kcal/mol) |
| --- | --- | --- |
| COC(=O)[c-]1cccc1 | C | 332.6 |